Reaction thermochemistry, computed (isolated molecules, 298.15 K, machine-learned potential, ±3 kJ/mol)

reaction,type,reaction enthalpy (kJ/mol)
NCCC#CCCl + C (methane) → CC#CCCl + CCN (ethylamine),exchange of groups with methane,13.1
NCCC#CCCl + ClCl (chlorine) → NC(Cl)CC#CCCl + Cl (hydrogen chloride),chlorination of a saturated carbon,-146.9
NCCC#CCCl + C (methane) → C#CCCl (chloromethylacetylene) + CCCN,exchange of groups with methane,34.1
NCCC#CCCl + [H][H] (hydrogen) → NCCC=CCCl,hydrogenation of the C#C bond to C=C,-173.8
COOc1ncccc1[N+](=O)[O-] + [H][H] (hydrogen) → CO (methanol) + O=[N+]([O-])c1cccnc1O,reduction of the peroxide with hydrogen,-333.6
COOc1ncccc1[N+](=O)[O-] + ClCl (chlorine) → O=[N+]([O-])c1cccnc1OOCCl + Cl (hydrogen chloride),chlorination of a saturated carbon,-122.6
COOc1ncccc1[N+](=O)[O-] + 3 [H][H] (hydrogen) → COOc1ncccc1N + 2 O (water),reduction of the nitro group with hydrogen,-488.9
COOc1ncccc1[N+](=O)[O-] + ClCl (chlorine) → COOc1nc(Cl)ccc1[N+](=O)[O-] + Cl (hydrogen chloride),chlorination of the aromatic ring,-124.5
CC(C)(C)C1CCC(S(C)(=O)=O)C1 + C (methane) → CC (ethane) + CC(C)C1CCC(S(C)(=O)=O)C1,exchange of groups with methane,16.2
CC(C)(C)C1CCC(S(C)(=O)=O)C1 + C (methane) → CC(C)C (isobutane) + CC1CCC(S(C)(=O)=O)C1,exchange of groups with methane,14.8
CC(C)(C)C1CCC(S(C)(=O)=O)C1 + ClCl (chlorine) → CC(C)(C)C1CCC(Cl)(S(C)(=O)=O)C1 + Cl (hydrogen chloride),chlorination of a saturated carbon,-119.5
CC(C)(C)C1CCC(S(C)(=O)=O)C1 + ClCl (chlorine) → CC(C)(C)C1CCC(S(C)(=O)=O)C1Cl + Cl (hydrogen chloride),chlorination of a saturated carbon,-125.0